Vibrations of CC(=O)CC(=O)CC(=O)NC(C)=O, C8H11NO4, calculated (gas phase, harmonic):

Harmonic vibrations (cm^-1): 7, 27, 52, 72, 80, 85, 115, 125, 147, 203, 226, 265, 347, 374, 417, 451, 492, 522, 545, 579, 608, 646, 680, 741, 806, 823, 879, 912, 946, 1000, 1021, 1032, 1052, 1063, 1098, 1151, 1219, 1249, 1271, 1306, 1340, 1371, 1396, 1404, 1441, 1451, 1472, 1475, 1486, 1494, 1515, 1768, 1774, 1784, 1795, 3048, 3051, 3055, 3073, 3106, 3124, 3129, 3134, 3167, 3178, 3605
Zero-point energy: 492 kJ/mol
Entropy at 298.15 K (vibrations below 60 cm^-1 counted as 60): 510.7 J/(mol K)
Rotational constants (GHz): 1.266, 0.512, 0.407